**Reaction enthalpies from bond strengths, computed (isolated molecules, 298.15 K, bond dissociation enthalpies in kJ/mol, machine-learned potential, ±2 kJ/mol)**

NCC1CCCC1C=O + chloromethane, CCl → CC1CCCC1CN + O=CCl; broken C-C in NCC1CCCC1C=O 343.3, C-Cl in chloromethane, CCl 349.7; formed C-C in CC1CCCC1CN 362.3, C-Cl in O=CCl 347.1; ΔH 693.0 - 709.4 = -16.4 kJ/mol

NCC1CCCC1CN + chlorine, ClCl → NCl + NCC1CCCC1CCl; broken N-C in NCC1CCCC1CN 357.7, Cl-Cl in chlorine, ClCl 242.0; formed N-Cl in NCl 256.4, C-Cl in NCC1CCCC1CCl 356.1; ΔH 599.7 - 612.5 = -12.8 kJ/mol

NCC1CCCC1O + hydrogen peroxide, OO → OC1CCCC1O + NCO; broken C-C in NCC1CCCC1O 344.0, O-O in hydrogen peroxide, OO 209.5; formed C-O in OC1CCCC1O 394.8, C-O in NCO 386.6; ΔH 553.5 - 781.4 = -227.9 kJ/mol

O=C(O)C1CCCC1C1CC1 + hydrogen sulfide, S → SC1CCCC1C1CC1 + formic acid, O=CO; broken C-C in O=C(O)C1CCCC1C1CC1 378.3, S-H in hydrogen sulfide, S 380.5; formed C-S in SC1CCCC1C1CC1 304.4, C-H in formic acid, O=CO 411.6; ΔH 758.8 - 716.0 = 42.8 kJ/mol